# Calculated electron affinities of radicals (gas phase, 298.15 K, machine-learned potential, ±3 kJ/mol)

radical: anion; electron affinity (kJ/mol)
- C=CC(OC=C[O])c1ccc(C(F)(F)F)cc1: C=CC(OC=C[O-])c1ccc(C(F)(F)F)cc1; 188